# Enthalpies of isomers (calculated, isolated molecules, 298.15 K)

## C6H10N4O4 (±0.6 kcal/mol)

isomer: relative enthalpy (kcal/mol)
- Cc1ncn([C@H](COCO)[N+](=O)[O-])n1: 0.0
- Cc1nn(CC[N+](=O)[O-])c(NO)c1O: 34.5

## C13H13NO2 (±0.7 kcal/mol)

- CC(=O)Nc1cccc2cc(CO)ccc12: 0.0
- OC(O)(Cc1ccncc1)c1ccccc1: 10.6
- COC(=O)c1ccc2c(C3CC3)c[nH]c2c1: 22.3
- Cc1ccc([C@H](O)/C=C/C(=O)CC#N)cc1: 35.5
- Nc1ccc(CO/C=C\c2ccco2)cc1: 46.3
- C/C=C/C=C/C=C/c1ccc([N+](=O)[O-])cc1: 99.7

## C13H20OSi (±0.2 kcal/mol)

- C[Si](C)(C)CO/C=C/Cc1ccccc1: 0.0
- C[Si](C)(C)CO/C=C\Cc1ccccc1: 0.7

## C13H15FO (±0.2 kcal/mol)

- CC(C)[C@H](C=O)/C=C/c1ccc(F)cc1: 0.0
- CC(C)[C@H](C=O)/C=C\c1ccc(F)cc1: 0.8

## C11H18OS (±0.2 kcal/mol)

- C=C[C@H](S/C=C/CCO)C1CCC1: 0.0
- C=C[C@H](S/C=C\CCO)C1CCC1: 0.5

## C7H8O2S (±0.2 kcal/mol)

- C#C[C@H]1C(=O)OC[C@@H]1SC: 0.0
- C#C[C@H]1C(=O)OC[C@H]1SC: 1.1